Effects of one substituent, computed (gas phase, 298.15 K, ±0.5 kcal/mol)

Bond dissociation enthalpy:

| substituent | molecule | product | bond dissociation enthalpy (kcal/mol) |
| --- | --- | --- | --- |
| isopropyl | CC(C)c1ccc(N)o1 | CC(C)c1c[c]c(N)o1 + [H] | 120.0 |
| aminomethyl | NCc1ccc(N)o1 | NCc1c[c]c(N)o1 + [H] | 120.3 |
| acetoxy | CC(=O)Oc1ccc(N)o1 | CC(=O)Oc1c[c]c(N)o1 + [H] | 120.5 |
| carbamoyl | NC(=O)c1ccc(N)o1 | NC(=O)c1c[c]c(N)o1 + [H] | 120.8 |
| cyano | N#Cc1ccc(N)o1 | N#Cc1c[c]c(N)o1 + [H] | 121.4 |

| substituent | molecule | product | bond dissociation enthalpy (kcal/mol) |
| --- | --- | --- | --- |
| acetamido | CC(=O)NCC(C)(C)Cc1ccccc1 | [CH2]C(C)(CNC(C)=O)Cc1ccccc1 + [H] | 101.9 |
| amino | CC(C)(CN)Cc1ccccc1 | [CH2]C(C)(CN)Cc1ccccc1 + [H] | 102.2 |
| methoxy | COCC(C)(C)Cc1ccccc1 | [CH2]C(C)(COC)Cc1ccccc1 + [H] | 102.3 |
| cyclopropyl | CC(C)(Cc1ccccc1)CC1CC1 | [CH2]C(C)(Cc1ccccc1)CC1CC1 + [H] | 102.3 |
| phenyl | CC(C)(Cc1ccccc1)Cc1ccccc1 | [CH2]C(C)(Cc1ccccc1)Cc1ccccc1 + [H] | 102.4 |

Deprotonation enthalpy:

| substituent | molecule | product | deprotonation enthalpy (kcal/mol) |
| --- | --- | --- | --- |
| acetamido | CC(=O)NCOC(=O)NCCl | CC(=O)NCOC(=O)[N-]CCl | 341.1 |
| acetoxy | CC(=O)OCOC(=O)NCCl | CC(=O)OCOC(=O)[N-]CCl | 342.5 |
| methylthio | CSCOC(=O)NCCl | CSCOC(=O)[N-]CCl | 343.8 |
| ethynyl | C#CCOC(=O)NCCl | C#CCOC(=O)[N-]CCl | 344.3 |
| methoxycarbonyl | COC(=O)COC(=O)NCCl | COC(=O)COC(=O)[N-]CCl | 345.0 |